Proton affinities (computed, isolated molecules, 298.15 K, ±2 kJ/mol)

CC(C)c1cccc(OCN(C)C)c1:

ion formed	atom	proton affinity (kJ/mol)
CC(C)c1cccc(OC[NH+](C)C)c1	N	949

CC(C)c1cccc(OCN)c1:

ion formed	atom	proton affinity (kJ/mol)
CC(C)c1cccc(OC[NH3+])c1	N	895

CC(C)c1cccc(OCO)c1:

ion formed	atom	proton affinity (kJ/mol)
CC(C)c1cccc([OH+]CO)c1	O	794

CC(C)c1cccc(OCS)c1:

ion formed	atom	proton affinity (kJ/mol)
CC(C)c1cccc([OH+]CS)c1	O	802
CC(C)c1cccc(OC[SH2+])c1	S	800

CC(C)c1cccc(OC[N+](=O)[O-])c1:

ion formed	atom	proton affinity (kJ/mol)
CC(C)c1cccc([OH+]C[N+](=O)[O-])c1	O	756

CCCOc1cccc(-c2ccccc2)c1:

ion formed	atom	proton affinity (kJ/mol)
CCC[OH+]c1cccc(-c2ccccc2)c1	O	814

CCCOc1cccc(Br)c1:

ion formed	atom	proton affinity (kJ/mol)
CCC[OH+]c1cccc(Br)c1	O	791

CCCOc1cccc(C#N)c1:

ion formed	atom	proton affinity (kJ/mol)
CCCOc1cccc(C#[NH+])c1	N	824
CCC[OH+]c1cccc(C#N)c1	O	767

CCCOc1cccc(C(C)(C)C)c1:

ion formed	atom	proton affinity (kJ/mol)
CCC[OH+]c1cccc(C(C)(C)C)c1	O	821

CCCOc1cccc(C(C)=O)c1:

ion formed	atom	proton affinity (kJ/mol)
CCCOc1cccc(C(C)=[OH+])c1	O	869
CCC[OH+]c1cccc(C(C)=O)c1	O	799

CCCOc1cccc(C(C)C)c1:

ion formed	atom	proton affinity (kJ/mol)
CCC[OH+]c1cccc(C(C)C)c1	O	818

CCCOc1cccc(C(N)=O)c1:

ion formed	atom	proton affinity (kJ/mol)
CCCOc1cccc(C(N)=[OH+])c1	O	903
CCC[OH+]c1cccc(C(N)=O)c1	O	802